## Enthalpies of isomers (calculated, gas phase, 298.15 K, ±0.4 kcal/mol)

### C14H19FN2

| isomer | enthalpy above the lowest of these (kcal/mol) |
| --- | --- |
| C[C@H]1C[C@H](F)[C@H]2[C@H]1c1cccnc1[C@H]2N(C)C | 13.7 |
| C[C@H]1C[C@H](F)[C@@H]2[C@@H]1c1cccnc1[C@@H]2N(C)C | 11.0 |
| C[C@H]1C[C@H](F)[C@@H]2[C@H]1c1cccnc1[C@H]2N(C)C | 0.1 |
| C[C@H]1C[C@H](F)[C@H]2[C@@H]1c1cccnc1[C@@H]2N(C)C | 0.0 |

### C8H17FO

| isomer | enthalpy above the lowest of these (kcal/mol) |
| --- | --- |
| COC[C@H](CCF)C(C)C | 16.3 |
| CO[C@H](CCF)CC(C)C | 13.2 |
| COC[C@H](F)CC(C)(C)C | 11.4 |
| CC(C)(C)[C@H](F)CCCO | 0.0 |